A distorted molecule, computed positions (Å) and forces (eV/Å, ±0.009). Atoms in the order of the SMILES, hydrogens last

## CCCC(=O)C(=O)C[Si](C)(C)C

Energy above the relaxed shape: 5.803 eV

Positions:
C1 1.508 -3.337 0.529
C2 1.828 -3.083 -0.796
C3 0.982 -2.122 -1.567
C4 1.016 -0.720 -1.029
O5 1.824 -0.294 -0.534
C6 -0.053 0.263 -1.645
O7 -0.999 -0.253 -2.401
C8 -0.019 1.651 -1.120
Si9 -0.944 1.803 0.545
C10 -0.556 3.408 1.319
C11 -2.755 1.576 0.059
C12 -0.452 0.466 1.728
H13 1.626 -2.292 0.983
H14 2.272 -3.785 1.170
H15 0.525 -3.556 0.753
H16 1.994 -3.985 -1.337
H17 2.863 -2.560 -0.918
H18 -0.143 -2.337 -1.402
H19 0.972 -2.130 -2.557
H20 -0.585 2.353 -1.712
H21 1.055 1.948 -0.850
H22 -1.042 4.373 0.491
H23 0.400 3.620 1.256
H24 -1.185 3.498 2.170
H25 -2.942 0.665 -0.265
H26 -3.215 2.397 -0.337
H27 -3.311 1.645 1.169
H28 -0.961 0.631 2.646
H29 0.710 0.594 1.888
H30 -0.546 -0.550 1.425

Forces:
C1 1.499 3.595 5.287
C2 4.113 1.339 -5.318
C3 -4.725 -0.902 5.182
C4 -16.481 -8.128 -13.435
O5 18.724 9.659 12.740
C6 -4.804 -2.286 -1.879
O7 3.885 2.476 2.821
C8 1.539 -0.272 0.750
Si9 -0.966 -1.214 -1.276
C10 -6.080 2.062 -4.041
C11 1.159 2.847 6.920
C12 3.050 0.876 -0.285
H13 -0.591 -0.894 0.034
H14 -0.370 -0.945 -0.537
H15 -1.932 -1.227 0.350
H16 -0.209 -0.798 -0.877
H17 -1.190 -1.046 0.753
H18 1.287 -0.257 -0.138
H19 0.777 0.020 -4.374
H20 0.271 0.237 -0.550
H21 -1.437 -0.205 -0.788
H22 1.197 -2.913 2.309
H23 4.692 1.099 0.892
H24 0.303 0.483 1.222
H25 -1.128 -3.955 -2.042
H26 -1.051 1.795 -2.004
H27 1.305 -0.506 -2.326
H28 -0.301 -0.013 0.968
H29 -2.119 -0.138 0.004
H30 -0.419 -0.787 -0.365

Bond to hydrogen, length, relaxed length, force on H away from its neighbour:
C1–H13 1.145 1.090 -0.863
C1–H14 1.093 1.088 -0.186
C1–H15 1.032 1.091 2.177
C2–H16 1.065 1.090 1.089
C2–H17 1.166 1.089 -1.604
C3–H18 1.157 1.091 -1.223
C3–H19 0.990 1.094 4.366
C8–H20 1.079 1.090 0.314
C8–H21 1.147 1.090 -1.585
C10–H22 1.361 1.090 -3.897
C10–H23 0.981 1.090 4.751
C10–H24 1.062 1.091 0.841
C11–H25 0.985 1.090 4.545
C11–H26 1.021 1.091 2.694
C11–H27 1.243 1.091 -2.688
C12–H28 1.063 1.090 0.978
C12–H29 1.180 1.091 -2.101
C12–H30 1.064 1.093 0.892